# Tautomeric equilibria (computed, gas phase, 298.15 K, from a machine-learned potential, ±0.4 kcal/mol)

tautomer A,tautomer B,ΔH (A to B) (kcal/mol),ΔG (A to B) (kcal/mol)
O=c1cc(CO)cc[nH]1,OCc1ccnc(O)c1,-0.2,-0.1